# Isomers of C46 with a closed shell (±0.17 eV), calculated

- C46 no. 25: pairs of pentagons that share an edge 11, roundness (shortest over longest axis) 0.68, energy above the lowest C46 cage with a closed shell 3.21 eV
- C46 no. 71: pairs of pentagons that share an edge 11, roundness (shortest over longest axis) 0.72, energy above the lowest C46 cage with a closed shell 3.43 eV
- C46 no. 42: pairs of pentagons that share an edge 13, roundness (shortest over longest axis) 0.68, energy above the lowest C46 cage with a closed shell 5.10 eV
- C46 no. 13: pairs of pentagons that share an edge 11, roundness (shortest over longest axis) 0.67, energy above the lowest C46 cage with a closed shell 2.77 eV
- C46 no. 34: pairs of pentagons that share an edge 11, roundness (shortest over longest axis) 0.75, energy above the lowest C46 cage with a closed shell 2.87 eV
- C46 no. 116: pairs of pentagons that share an edge 8, roundness (shortest over longest axis) 0.90, energy above the lowest C46 cage with a closed shell 0.43 eV
- C46 no. 45: pairs of pentagons that share an edge 12, roundness (shortest over longest axis) 0.65, energy above the lowest C46 cage with a closed shell 4.66 eV
- C46 no. 101: pairs of pentagons that share an edge 9, roundness (shortest over longest axis) 0.79, energy above the lowest C46 cage with a closed shell 1.06 eV
- C46 no. 21: pairs of pentagons that share an edge 13, roundness (shortest over longest axis) 0.63, energy above the lowest C46 cage with a closed shell 4.98 eV
- C46 no. 39: pairs of pentagons that share an edge 11, roundness (shortest over longest axis) 0.77, energy above the lowest C46 cage with a closed shell 2.35 eV
- C46 no. 2: pairs of pentagons that share an edge 13, roundness (shortest over longest axis) 0.62, energy above the lowest C46 cage with a closed shell 4.49 eV
- C46 no. 81: pairs of pentagons that share an edge 10, roundness (shortest over longest axis) 0.75, energy above the lowest C46 cage with a closed shell 2.30 eV
- C46 no. 26: pairs of pentagons that share an edge 12, roundness (shortest over longest axis) 0.64, energy above the lowest C46 cage with a closed shell 4.59 eV
- C46 no. 79: pairs of pentagons that share an edge 10, roundness (shortest over longest axis) 0.76, energy above the lowest C46 cage with a closed shell 1.98 eV
- C46 no. 60: pairs of pentagons that share an edge 9, roundness (shortest over longest axis) 0.75, energy above the lowest C46 cage with a closed shell 1.24 eV
- C46 no. 64: pairs of pentagons that share an edge 11, roundness (shortest over longest axis) 0.75, energy above the lowest C46 cage with a closed shell 3.18 eV
- C46 no. 11: pairs of pentagons that share an edge 13, roundness (shortest over longest axis) 0.61, energy above the lowest C46 cage with a closed shell 4.93 eV
- C46 no. 16: pairs of pentagons that share an edge 13, roundness (shortest over longest axis) 0.69, energy above the lowest C46 cage with a closed shell 4.42 eV
- C46 no. 88: pairs of pentagons that share an edge 9, roundness (shortest over longest axis) 0.82, energy above the lowest C46 cage with a closed shell 0.94 eV
- C46 no. 106: pairs of pentagons that share an edge 9, roundness (shortest over longest axis) 0.79, energy above the lowest C46 cage with a closed shell 1.47 eV